Calculated bond dissociation enthalpy by substituent (gas phase, 298.15 K, machine-learned potential, ±0.02 eV):

substituent	molecule	product	bond dissociation enthalpy (eV)
dimethylamino	CN(C)c1ccc(S)cc1	CN(C)c1[c]cc(S)cc1 + [H]	4.821
H	Sc1ccccc1 (thiophenol)	Sc1c[c]ccc1 + [H]	4.882
aminomethyl	NCc1ccc(S)cc1	NCc1[c]cc(S)cc1 + [H]	4.887
amino	Nc1ccc(S)cc1	Nc1[c]cc(S)cc1 + [H]	4.907
hydroxy	Oc1ccc(S)cc1	Oc1[c]cc(S)cc1 + [H]	4.911
carboxy	O=C(O)c1ccc(S)cc1	O=C(O)c1[c]cc(S)cc1 + [H]	4.941
chloro	Sc1ccc(Cl)cc1	Sc1c[c]c(Cl)cc1 + [H]	4.961
methylsulfonyl	CS(=O)(=O)c1ccc(S)cc1	CS(=O)(=O)c1[c]cc(S)cc1 + [H]	4.963

substituent	molecule	product	bond dissociation enthalpy (eV)
cyclopropyl	OCCC(O)CC1CC1	OC[CH]C(O)CC1CC1 + [H]	4.356
bromo	OCCC(O)CBr	OC[CH]C(O)CBr + [H]	4.365
aminomethyl	NCCC(O)CCO	NCCC(O)[CH]CO + [H]	4.370
isopropyl	CC(C)CC(O)CCO	CC(C)CC(O)[CH]CO + [H]	4.384
acetyl	CC(=O)CC(O)CCO	CC(=O)CC(O)[CH]CO + [H]	4.387
chloro	OCCC(O)CCl	OC[CH]C(O)CCl + [H]	4.395
trifluoromethyl	OCCC(O)CC(F)(F)F	OC[CH]C(O)CC(F)(F)F + [H]	4.403
cyano	N#CCC(O)CCO	N#CCC(O)[CH]CO + [H]	4.409